Calculated enthalpies of isomers (gas phase, 298.15 K):

C13H12 (±0.01 eV)

| isomer | relative enthalpy (eV) |
| --- | --- |
| C#Cc1cccc(/C=C/CC=C)c1 | 0.000 |
| C#Cc1cccc(/C=C\CC=C)c1 | 0.049 |

C14H11N3O2 (±0.04 eV)

| isomer | relative enthalpy (eV) |
| --- | --- |
| O=C(Nc1cccc2ccccc12)c1nc(O)c[nH]1 | 0.000 |
| O=C(Nc1cc2ncccc2[nH]1)c1ccc(O)cc1 | 0.340 |
| CC(=O)Nc1cc(C#N)cc2c3c(cnc12)OCC3 | 0.611 |
| CCc1ccc(C(=O)c2ccon2)c2cncnc12 | 2.467 |
| C#Cc1cccc(OC(=O)c2cncnc2)c1CN | 2.793 |

C15H19N (±0.011 eV)

| isomer | relative enthalpy (eV) |
| --- | --- |
| CC(C)(C)[C@@H]1CC[C@H]1c1ccc(C#N)cc1 | 0.000 |
| CC(C)(C)[C@@H]1CC[C@@H]1c1ccc(C#N)cc1 | 0.175 |

C7H10BrNO3 (±0.01 eV)

| isomer | relative enthalpy (eV) |
| --- | --- |
| O=CN1C[C@@H](C(=O)O)CC[C@@H]1Br | 0.000 |
| O=CN1C[C@@H](C(=O)O)CC[C@H]1Br | 0.012 |